Enthalpies of isomers of C9H10OS, computed (gas phase, 298.15 K, machine-learned potential, ±0.009 eV)

isomer: ΔH relative to the lowest isomer listed (eV)
CO/C=C/c1cccc(S)c1: 0.000
CO/C=C\c1cccc(S)c1: 0.023